Calculated geometry (isolated molecules, Å, at the energy minimum)

33
C16H16O
H -2.4180 -1.2832 0.3793
H 3.1495 -2.3588 -1.5403
H 2.2170 -0.4361 0.9975
C -1.6602 0.7100 0.4526
H 0.2752 0.7243 -2.3081
H 0.5343 3.4934 2.0293
C -0.2272 -2.4469 -1.2558
H -3.5152 -0.0695 -0.2660
C 1.0918 -2.8827 -1.2103
H -1.0257 -3.1238 -0.9770
C 0.5024 -0.2907 -2.0081
H -1.4830 4.0914 0.7269
C 1.8247 -0.7231 -1.9711
H 1.3146 -3.8938 -0.8994
C 0.2742 1.3805 1.7501
C -1.9919 2.0553 0.2839
C 1.5133 1.0234 2.4839
H -2.6128 -1.4239 -2.0864
H 2.6194 -0.0466 -2.2540
H -0.2567 -0.6511 1.3439
H -2.0529 0.2365 -2.2428
H 1.9074 1.7921 3.1400
H -2.8733 2.3202 -0.2870
C -0.5394 -1.1462 -1.6545
C 2.4572 0.0400 1.9412
C -1.2089 3.0532 0.8513
C -2.4673 -0.3685 -0.2136
O 1.5896 -0.2968 3.0244
C 2.1235 -2.0202 -1.5696
C -0.0761 2.7177 1.5852
C -1.9651 -0.6680 -1.6386
C -0.5267 0.3866 1.1931
H 3.5066 0.1053 2.2001
SMILES: c1ccc(CCc2cccc([C@@H]3CO3)c2)cc1

31
C16H13NO
H 2.0190 2.5169 -0.9932
O -1.4392 -2.3844 0.8266
C 1.6901 1.6614 -0.4204
C -1.3675 3.6074 -2.8413
C 0.0322 -0.0302 0.0496
H -0.7479 -4.5728 2.0738
C -0.4584 1.6766 -1.6949
H -2.6949 0.7497 -4.0778
N 0.5244 -1.7028 1.7857
H 2.2381 -3.9405 5.0098
H -0.9369 -0.4687 -0.1190
H 0.0602 3.7114 -1.2470
H -1.5737 -3.5268 3.2056
C -2.1512 2.7796 -3.6377
C -0.5588 -2.5110 1.6545
H 1.1764 -1.9627 2.5090
C 0.4393 1.0959 -0.6715
H 3.4943 1.5442 0.7336
C 1.4186 -3.8561 4.3396
C -2.0919 1.4014 -3.4613
C 0.4757 -3.7871 3.5916
H 2.7740 -0.4398 2.0099
H -2.8039 3.2044 -4.3870
C 2.1229 -0.0078 1.2608
C -0.5286 3.0601 -1.8785
C 0.8744 -0.5814 1.0119
H -1.2022 -0.2192 -2.3767
C -1.2536 0.8543 -2.4977
C 2.5233 1.1090 0.5447
C -0.6394 -3.6615 2.6609
H -1.4149 4.6804 -2.9636
SMILES: C#CCC(=O)Nc1cccc(-c2ccccc2)c1

23
C12H9NO
C -3.6637 0.1059 0.5043
H -3.5241 -1.9252 -1.2268
H -5.5499 0.9504 1.4398
H 1.0683 0.9533 0.6943
O 2.6882 -0.9830 -1.1702
C -0.0716 -0.4090 -0.3466
N 1.1386 0.1970 0.0317
H 2.3612 3.3834 2.6028
H -1.4563 -2.8379 -2.2397
H 0.7497 -1.8747 -1.6789
H 4.1832 0.0447 0.7398
C 2.6858 2.6301 1.9282
C -0.1493 -1.4778 -1.2403
H 4.0636 1.1732 -0.5898
C -2.5595 -1.5050 -0.9848
C -1.3977 -2.0106 -1.5469
H -1.1771 0.9393 0.9151
C 2.3974 -0.1098 -0.3779
C -1.2341 0.1091 0.2231
C -2.4789 -0.4334 -0.0899
C -4.6667 0.5557 1.0028
C 3.0841 1.7837 1.1680
C 3.5085 0.7408 0.2420
SMILES: C#CCC(=O)Nc1cccc(C#C)c1

26
C12H11NO2
O 1.5499 -2.1903 -2.2650
N -0.5844 1.6168 0.1136
C 0.3941 -2.3235 1.1666
H -0.4293 -1.8760 3.0931
H 2.3899 -4.1126 -0.0078
H -1.0273 0.4510 2.5245
O -1.5555 2.5047 1.9858
C -0.2786 0.3067 0.5182
H -0.8336 4.6811 0.6772
H -2.4256 4.1714 0.1647
C 0.6687 -1.8282 -0.1082
H 0.5546 -0.1544 -1.4196
H 2.1339 -4.5400 -1.7149
C 0.3310 -0.5161 -0.4240
H 0.8013 -4.6461 -0.5411
H 0.6491 -3.3393 1.4297
C -0.9262 3.9594 -1.2947
H -0.2211 3.9383 -3.4495
C 1.6854 -4.0832 -0.8390
H -0.3359 1.8562 -0.8337
C -0.5464 3.9353 -2.4385
C -0.5554 -0.1865 1.7967
C -1.1796 2.6028 0.8346
C -0.2137 -1.4981 2.1040
C 1.3205 -2.6585 -1.1676
C -1.3657 3.9290 0.0949
SMILES: C#CCC(=O)Nc1cccc(C(C)=O)c1

28
C13H13NO
H -1.4345 1.1987 2.5836
H -3.1503 -1.3619 0.3565
C 2.6007 0.9277 -0.4711
H 0.2223 -1.6573 -2.2596
C -0.1727 0.2626 0.5129
H -2.9992 -0.0991 3.9943
H -3.8452 1.7803 2.5461
C -1.4676 -0.1168 0.8693
C -2.0840 0.5090 2.0640
H 4.0379 2.1393 -1.4355
C -0.2516 -1.2293 -1.3857
H 2.0549 -0.4028 -1.8742
C -3.0512 -0.2595 2.9285
H 0.3648 0.9858 1.1036
C 0.4329 -0.2899 -0.6141
C -2.1464 -1.0568 0.0932
H 4.3252 -0.9979 -4.2685
C 4.1130 0.2764 -2.4053
O 2.4008 1.5746 0.5382
C -1.5360 -1.6077 -1.0262
C -3.5519 0.8582 2.0686
H -4.1125 0.6023 1.1818
H 4.7123 0.8453 -0.4725
C 3.9375 1.0798 -1.2018
C 4.2127 -0.4065 -3.3937
H -2.0633 -2.3374 -1.6244
N 1.7296 0.0547 -1.0374
H -3.2781 -1.2718 2.6293
SMILES: C#CCC(=O)Nc1cccc(C2CC2)c1

25
C12H11NO
C 0.2802 -2.1189 0.9653
H -1.1905 -3.2958 -1.1011
C -0.4276 3.8436 -1.4706
H 1.4620 -2.6615 2.6714
H 0.2966 2.2195 -0.1232
H 0.1084 -4.2030 1.5242
C 1.2035 0.4752 1.4247
H -0.8134 -1.2454 -0.6819
C 1.6064 -0.5601 2.2502
C -0.1335 -1.0714 0.1339
C -0.8858 -3.9434 -0.2910
C -0.8334 1.3376 -1.5320
C 0.1169 4.7400 -0.8764
C -1.0659 2.7204 -2.1463
N -0.0545 1.3227 -0.4202
O -1.3414 0.3642 -2.0533
H -0.7279 2.6572 -3.1803
C 1.1463 -1.8532 2.0255
H -2.1459 2.8621 -2.1780
H 1.5586 1.4834 1.5971
C 0.3282 0.2188 0.3638
H 2.2795 -0.3588 3.0712
C -0.1779 -3.4985 0.7515
H 0.5846 5.5473 -0.3692
H -1.1733 -4.9820 -0.3554
SMILES: C#CCC(=O)Nc1cccc(C=C)c1